Calculated enthalpies of isomers (isolated molecules, 298.15 K):

**C11H19N5O2S3 (±0.3 kcal/mol)**

isomer: relative enthalpy (kcal/mol)
CN(C)c1nscc1NS(=O)(=O)[C@@H]1N[C@H]2CCSC[C@@H]2N1: 0.0
CN(C)c1nscc1NS(=O)(=O)[C@@H]1N[C@@H]2CCSC[C@H]2N1: 1.3
CN(C)c1nscc1NS(=O)(=O)[C@@H]1N[C@H]2CCSC[C@H]2N1: 2.4
CN(C)c1nscc1NS(=O)(=O)[C@H]1N[C@H]2CCSC[C@H]2N1: 3.6

**C10H10O (±0.5 kcal/mol)**

O=CC/C=C/c1ccccc1: 0.0
C=C[C@@H](C=O)c1ccccc1: 3.6
C#CC/C=C/[C@@H](C#CC)C=O: 80.8

**C8H11BF2N4O4 (±0.3 kcal/mol)**

CCO/C(=N/OB(O)OC(F)F)c1nnncc1C: 0.0
CCO/C(=N\OB(O)OC(F)F)c1nnncc1C: 4.1

**C6H7NO3 (±0.2 kcal/mol)**

O=C/C=N/C(=O)C[C@@H]1CO1: 0.0
O=C/C=N\C(=O)C[C@@H]1CO1: 1.7